Calculated conformers (gas phase, atoms numbered as in the SMILES, hydrogens last, machine-learned potential, ±0.1 kcal/mol)

N#C[C@]1(Cl)CCCO[C@H]2CNC[C@@]21NO:

conformer: shape | ΔE (kcal/mol)
1: C12-C13-N14-O15 -20°; C13-N14-O15-H29 -107° | 0.00
2: C12-C13-N14-O15 -38°; C13-N14-O15-H29 -109° | 1.09
3: C12-C13-N14-O15 179°; C13-N14-O15-H29 -90°; hydrogen bond O15-H···O8 2.21 Å | 1.11
4: C12-C13-N14-O15 58°; C13-N14-O15-H29 91°; hydrogen bond N11-H···O15 2.24 Å; hydrogen bond O15-H···O8 2.12 Å | 3.46
5: C12-C13-N14-O15 165°; C13-N14-O15-H29 -50°; hydrogen bond O15-H···O8 1.86 Å | 4.90

N#C[C@]1(Cl)CCCO[C@@H]2CNC[C@]21NO:

1: C12-C13-N14-O15 -56°; C13-N14-O15-H29 -91°; hydrogen bond O15-H···O8 2.20 Å | 0.00
2: C12-C13-N14-O15 -58°; C13-N14-O15-H29 -88°; hydrogen bond N11-H···O15 2.28 Å; hydrogen bond O15-H···O8 2.12 Å | 1.79
3: C12-C13-N14-O15 94°; C13-N14-O15-H29 -112°; hydrogen bond N14-H···O8 2.07 Å | 2.96
4: C12-C13-N14-O15 -63°; C13-N14-O15-H29 39°; hydrogen bond O15-H···N11 1.90 Å | 4.17
5: C12-C13-N14-O15 -169°; C13-N14-O15-H29 -131° | 4.66

N#C[C@]1(Cl)CCCO[C@@H]2CNC[C@@]21NO:

1: C12-C13-N14-O15 171°; C13-N14-O15-H29 -130° | 0.00
2: C12-C13-N14-O15 56°; C13-N14-O15-H29 130° | 1.36
3: C12-C13-N14-O15 62°; C13-N14-O15-H29 -35°; hydrogen bond O15-H···N11 1.95 Å | 1.69
4: C12-C13-N14-O15 167°; C13-N14-O15-H29 129° | 2.76
5: C12-C13-N14-O15 43°; C13-N14-O15-H29 124° | 3.55

COCC(=N)Cc1ccccc1:

1: C1-O2-C3-C4 -81°; O2-C3-C4-N5 -13°; C3-C4-C6-C7 -74°; C4-C6-C7-C8 -61°; hydrogen bond N5-H···O2 2.26 Å | 0.00
2: C1-O2-C3-C4 180°; O2-C3-C4-N5 2°; C3-C4-C6-C7 70°; C4-C6-C7-C8 -124°; hydrogen bond N5-H···O2 2.16 Å | 0.07
3: C1-O2-C3-C4 -176°; O2-C3-C4-N5 2°; C3-C4-C6-C7 -64°; C4-C6-C7-C8 -63°; hydrogen bond N5-H···O2 2.16 Å | 0.08
4: C1-O2-C3-C4 82°; O2-C3-C4-N5 12°; C3-C4-C6-C7 -58°; C4-C6-C7-C8 -65°; hydrogen bond N5-H···O2 2.25 Å | 0.65
5: C1-O2-C3-C4 -179°; O2-C3-C4-N5 141°; C3-C4-C6-C7 -179°; C4-C6-C7-C8 -92° | 1.05